**Tautomers (computed, gas phase, 298.15 K, from a machine-learned potential, ±0.5 kcal/mol)**

{"tautomer_a": "CC(C)C(C)CC=C(O)O", "tautomer_b": "CC(C)C(C)CCC(=O)O", "delta_h_a_to_b_kcal_per_mol": -25.5, "delta_g_a_to_b_kcal_per_mol": -25.1}
{"tautomer_a": "CC(C)C(C)CC=C(N)O", "tautomer_b": "CC(C)C(C)CCC(N)=O", "delta_h_a_to_b_kcal_per_mol": -22.9, "delta_g_a_to_b_kcal_per_mol": -23.0}
{"tautomer_a": "CC(C)C(C)CCC(=N)O", "tautomer_b": "CC(C)C(C)CCC(N)=O", "delta_h_a_to_b_kcal_per_mol": -11.1, "delta_g_a_to_b_kcal_per_mol": -11.6}
{"tautomer_a": "CC(C)C(C)CC=CO", "tautomer_b": "CC(C)C(C)CCC=O", "delta_h_a_to_b_kcal_per_mol": -7.7, "delta_g_a_to_b_kcal_per_mol": -8.1}